Isomers, calculated (isolated molecules, 298.15 K, ±0.9 kJ/mol):

C7H10N2O4:

| isomer | relative enthalpy (kJ/mol) |
| --- | --- |
| NC(=O)[C@@H]1C[C@@H]([N+](=O)[O-])CCC1=O | 0 |
| NC(=O)[C@@H]1C[C@H]([N+](=O)[O-])CCC1=O | 5 |

C6H11NOSi:

| isomer | relative enthalpy (kJ/mol) |
| --- | --- |
| C=C([SiH3])/C=C/NC(C)=O | 0 |
| C=C([SiH3])/C=C\NC(C)=O | 9 |

C11H20O:

| isomer | relative enthalpy (kJ/mol) |
| --- | --- |
| CCO[C@@H]1C[C@@H]2CCC[C@@H]2[C@H]1C | 0 |
| CCO[C@@H]1C[C@@H]2CCC[C@@H]2[C@@H]1C | 2 |
| CCO[C@@H]1C[C@@H]2CCC[C@H]2[C@@H]1C | 35 |
| CCO[C@@H]1C[C@H]2CCC[C@@H]2[C@@H]1C | 42 |

C19H33NOS:

| isomer | relative enthalpy (kJ/mol) |
| --- | --- |
| O[C@@H]1CC[C@@H](CS[C@@]23CCCN[C@@H]2CC3)[C@H]2CCCC[C@H]2C1 | 0 |
| O[C@@H]1CC[C@@H](CS[C@@]23CCCN[C@H]2CC3)[C@H]2CCCC[C@H]2C1 | 43 |
| O[C@@H]1CC[C@@H](CS[C@]23CCCN[C@@H]2CC3)[C@H]2CCCC[C@H]2C1 | 45 |
| O[C@@H]1CC[C@@H](CS[C@]23CCCN[C@@H]2CC3)[C@H]2CCCC[C@@H]2C1 | 48 |